## Conformers, computed (gas phase, atoms numbered as in the SMILES, hydrogens last, ±0.4 kJ/mol)

### C[Si](C)(C)/C=C/C(=O)CS

conformer: shape | energy above the lowest (kJ/mol)
1: C1-Si2-C5-C6 122°; C5-C6-C7-O8 -3°; C6-C7-C9-S10 71°; C7-C9-S10-H24 60° | 0.0
2: C1-Si2-C5-C6 121°; C5-C6-C7-O8 -179°; C6-C7-C9-S10 179°; C7-C9-S10-H24 0° | 1.2
3: C1-Si2-C5-C6 121°; C5-C6-C7-O8 -171°; C6-C7-C9-S10 79°; C7-C9-S10-H24 -63° | 3.6
4: C1-Si2-C5-C6 177°; C5-C6-C7-O8 180°; C6-C7-C9-S10 83°; C7-C9-S10-H24 60° | 5.7

### C[Si](C)(C)/C=C\C(=O)CS

1: C1-Si2-C5-C6 -180°; C5-C6-C7-O8 -3°; C6-C7-C9-S10 71°; C7-C9-S10-H24 59° | 0.0
2: C1-Si2-C5-C6 -64°; C5-C6-C7-O8 0°; C6-C7-C9-S10 -180°; C7-C9-S10-H24 1° | 1.5
3: C1-Si2-C5-C6 68°; C5-C6-C7-O8 -6°; C6-C7-C9-S10 -73°; C7-C9-S10-H24 71° | 5.0

### C[Si](C)(C)/C=C/C(=O)Cc1cccs1

1: C1-Si2-C5-C6 121°; C5-C6-C7-O8 -1°; C6-C7-C9-C10 62°; C7-C9-C10-C11 62° | 0.0
2: C1-Si2-C5-C6 119°; C5-C6-C7-O8 1°; C6-C7-C9-C10 -61°; C7-C9-C10-C11 -57° | 0.0
3: C1-Si2-C5-C6 119°; C5-C6-C7-O8 -2°; C6-C7-C9-C10 59°; C7-C9-C10-C11 63° | 0.0
4: C1-Si2-C5-C6 123°; C5-C6-C7-O8 2°; C6-C7-C9-C10 55°; C7-C9-C10-C11 -115° | 0.0
5: C1-Si2-C5-C6 114°; C5-C6-C7-O8 -6°; C6-C7-C9-C10 62°; C7-C9-C10-C11 57° | 0.3